## Electron affinities of radicals, computed (isolated molecules, 298.15 K, machine-learned potential, ±0.5 kcal/mol)

| radical | anion | electron affinity (kcal/mol) |
| --- | --- | --- |
| [NH]CCOCc1ccccc1 | [NH-]CCOCc1ccccc1 | 20.6 |
| CC([S])CCN(C)C | CC([S-])CCN(C)C | 45.8 |
| CC(C)[SiH2]OC[S] | CC(C)[SiH2]OC[S-] | 60.4 |
| [NH]c1ccc(C=O)nc1 | [NH-]c1ccc(C=O)nc1 | 61.2 |
| CCCOc1cccc(C([O])=O)c1 | CCCOc1cccc(C(=O)[O-])c1 | 83.4 |
| C=Cc1ccc2cccc(C([O])=O)c2c1 | C=Cc1ccc2cccc(C(=O)[O-])c2c1 | 85.5 |